## Computed bonds broken and formed (isolated molecules, 298.15 K, bond dissociation enthalpies in kJ/mol, from a machine-learned potential, ±2 kJ/mol)

CS(=O)(=O)C1=CCC1 + OO → O + CS(=O)(=O)C1=CC(O)C1; broken H-C in CS(=O)(=O)C1=CCC1 374.1, O-O in OO 209.5; formed H-O in O 496.4, C-O in CS(=O)(=O)C1=CC(O)C1 355.4; ΔH 583.6 - 851.8 = -268.2 kJ/mol